Calculated positions (nm), molecules relaxed and distorted. Atoms in the order of the SMILES, hydrogens last

**C=C/C=C\[C@@H](OC)OC=C**

Relaxed:
Positions:
C1 0.1459 0.2136 0.2788
C2 0.1022 0.1426 0.1740
C3 0.0094 0.1971 0.0762
C4 -0.0370 0.1321 -0.0314
C5 0.0027 -0.0082 -0.0684
O6 -0.0292 -0.1046 0.0280
C7 -0.1670 -0.1100 0.0620
O8 -0.0596 -0.0336 -0.1928
C9 -0.0162 -0.1424 -0.2625
C10 0.0677 -0.2376 -0.2222
H11 0.2150 0.1717 0.3504
H12 0.1127 0.3154 0.2949
H13 0.1353 0.0404 0.1607
H14 -0.0239 0.2988 0.0934
H15 -0.1056 0.1810 -0.0992
H16 0.1108 -0.0173 -0.0810
H17 -0.1774 -0.1924 0.1320
H18 -0.2283 -0.1291 -0.0260
H19 -0.1993 -0.0173 0.1097
H20 -0.0603 -0.1426 -0.3611
H21 0.0935 -0.3153 -0.2925
H22 0.1087 -0.2420 -0.1227

34.9 kJ/mol higher:
Positions:
C1 0.1457 0.2157 0.2757
C2 0.1011 0.1442 0.1692
C3 0.0084 0.1967 0.0787
C4 -0.0367 0.1316 -0.0305
C5 0.0039 -0.0089 -0.0661
O6 -0.0261 -0.1019 0.0292
C7 -0.1678 -0.1084 0.0626
O8 -0.0595 -0.0310 -0.1918
C9 -0.0157 -0.1429 -0.2607
C10 0.0661 -0.2361 -0.2217
H11 0.2160 0.1688 0.3521
H12 0.1141 0.3163 0.2960
H13 0.1369 0.0399 0.1597
H14 -0.0258 0.3003 0.0925
H15 -0.1041 0.1784 -0.0967
H16 0.1092 -0.0177 -0.0776
H17 -0.1784 -0.1933 0.1287
H18 -0.2301 -0.1303 -0.0243
H19 -0.1997 -0.0192 0.1090
H20 -0.0584 -0.1417 -0.3608
H21 0.0923 -0.3199 -0.2918
H22 0.1078 -0.2416 -0.1258

**CC#CC[C@@H](Cl)C#N**

Relaxed:
Positions:
C1 0.0405 -0.2435 -0.1504
C2 0.0367 -0.1060 -0.1019
C3 0.0323 0.0080 -0.0630
C4 0.0249 0.1433 -0.0088
C5 -0.0080 0.1396 0.1407
Cl6 -0.0047 0.3050 0.2078
C7 -0.1391 0.0801 0.1662
N8 -0.2428 0.0327 0.1852
H9 -0.0369 -0.3029 -0.1022
H10 0.0240 -0.2466 -0.2578
H11 0.1370 -0.2892 -0.1293
H12 -0.0514 0.2018 -0.0602
H13 0.1200 0.1952 -0.0205
H14 0.0674 0.0824 0.1943

36.1 kJ/mol higher:
Positions:
C1 0.0342 -0.2403 -0.1525
C2 0.0275 -0.1029 -0.0950
C3 0.0330 0.0127 -0.0662
C4 0.0268 0.1434 -0.0078
C5 -0.0126 0.1370 0.1412
Cl6 0.0034 0.3078 0.2036
C7 -0.1433 0.0797 0.1681
N8 -0.2433 0.0300 0.1803
H9 -0.0354 -0.3040 -0.0982
H10 0.0254 -0.2448 -0.2573
H11 0.1286 -0.2804 -0.1295
H12 -0.0512 0.2034 -0.0509
H13 0.1183 0.1963 -0.0262
H14 0.0620 0.0811 0.1962

**CCCC(=O)C[C@@H](C)O**

Relaxed:
Positions:
C1 -0.0249 -0.0658 0.3206
C2 -0.1353 0.0100 0.2481
C3 -0.0837 0.0838 0.1256
C4 -0.0454 -0.0070 0.0108
O5 -0.0791 -0.1237 0.0075
C6 0.0354 0.0556 -0.1004
C7 0.0489 -0.0329 -0.2234
C8 0.1285 0.0353 -0.3323
O9 0.1163 -0.1533 -0.1913
H10 -0.0639 -0.1178 0.4080
H11 0.0531 0.0025 0.3546
H12 0.0207 -0.1399 0.2552
H13 -0.1811 0.0822 0.3158
H14 -0.2134 -0.0593 0.2172
H15 -0.1594 0.1522 0.0859
H16 0.0026 0.1463 0.1502
H17 0.1349 0.0779 -0.0605
H18 -0.0098 0.1518 -0.1261
H19 -0.0516 -0.0559 -0.2606
H20 0.1357 -0.0295 -0.4193
H21 0.0813 0.1289 -0.3621
H22 0.2293 0.0566 -0.2968
H23 0.0608 -0.1979 -0.1265

38.8 kJ/mol higher:
Positions:
C1 -0.0229 -0.0673 0.3199
C2 -0.1365 0.0070 0.2454
C3 -0.0808 0.0823 0.1234
C4 -0.0453 -0.0059 0.0109
O5 -0.0817 -0.1203 0.0060
C6 0.0365 0.0540 -0.1019
C7 0.0518 -0.0344 -0.2240
C8 0.1299 0.0345 -0.3323
O9 0.1153 -0.1585 -0.1882
H10 -0.0657 -0.1155 0.4111
H11 0.0486 0.0019 0.3557
H12 0.0243 -0.1431 0.2538
H13 -0.1817 0.0808 0.3194
H14 -0.2124 -0.0624 0.2196
H15 -0.1623 0.1538 0.0854
H16 0.0049 0.1471 0.1520
H17 0.1314 0.0790 -0.0606
H18 -0.0075 0.1520 -0.1278
H19 -0.0509 -0.0550 -0.2602
H20 0.1353 -0.0288 -0.4185
H21 0.0798 0.1313 -0.3602
H22 0.2336 0.0561 -0.2927
H23 0.0615 -0.1963 -0.1250

**c1ccc(CCSCC2CC2)cc1**

192.2 kJ/mol higher:
Positions:
C1 -0.1677 0.0047 -0.2495
C2 -0.0661 -0.0782 -0.2728
C3 -0.0228 -0.1714 -0.1675
C4 -0.0776 -0.1534 -0.0379
C5 -0.0219 -0.2341 0.0697
C6 0.0741 -0.1568 0.1613
S7 0.2275 -0.0952 0.0749
C8 0.1793 0.0721 0.0094
C9 0.1540 0.1700 0.1104
C10 0.0069 0.1898 0.1594
C11 0.0790 0.2882 0.0709
C12 -0.1878 -0.0726 -0.0217
C13 -0.2282 0.0006 -0.1231
H14 -0.2161 0.0632 -0.3280
H15 -0.0243 -0.0843 -0.3671
H16 0.0675 -0.2309 -0.1881
H17 0.0413 -0.3254 0.0354
H18 -0.1027 -0.2796 0.1378
H19 0.1115 -0.2123 0.2502
H20 0.0235 -0.0639 0.1976
H21 0.0872 0.0455 -0.0597
H22 0.2680 0.0945 -0.0517
H23 0.2219 0.1796 0.1842
H24 -0.0691 0.1350 0.1116
H25 -0.0106 0.2233 0.2459
H26 0.1202 0.3814 0.1110
H27 0.0598 0.3002 -0.0351
H28 -0.2313 -0.0708 0.0702
H29 -0.3121 0.0741 -0.1069

Relaxed:
Positions:
C1 -0.1754 -0.0014 -0.2502
C2 -0.0684 -0.0874 -0.2725
C3 -0.0191 -0.1660 -0.1688
C4 -0.0755 -0.1595 -0.0415
C5 -0.0172 -0.2370 0.0733
C6 0.0766 -0.1528 0.1604
S7 0.2275 -0.0975 0.0770
C8 0.1802 0.0641 0.0094
C9 0.1515 0.1693 0.1129
C10 0.0097 0.1984 0.1537
C11 0.0851 0.2966 0.0685
C12 -0.1840 -0.0742 -0.0208
C13 -0.2337 0.0046 -0.1240
H14 -0.2137 0.0597 -0.3307
H15 -0.0231 -0.0932 -0.3705
H16 0.0652 -0.2317 -0.1859
H17 0.0377 -0.3232 0.0356
H18 -0.0978 -0.2744 0.1368
H19 0.1108 -0.2123 0.2450
H20 0.0254 -0.0654 0.2005
H21 0.0958 0.0530 -0.0587
H22 0.2672 0.0924 -0.0502
H23 0.2266 0.1785 0.1902
H24 -0.0683 0.1415 0.1050
H25 -0.0094 0.2243 0.2567
H26 0.1176 0.3891 0.1137
H27 0.0567 0.3041 -0.0354
H28 -0.2296 -0.0693 0.0774
H29 -0.3178 0.0703 -0.1062